Calculated enthalpies of isomers of C11H20S (isolated molecules, 298.15 K, ±0.9 kJ/mol)

isomer,relative enthalpy (kJ/mol)
CS[C@@H]1CCC[C@@H]2CCCC[C@@H]21,9
CS[C@@H]1CCC[C@H]2CCCC[C@H]21,11
CS[C@@H]1CCC[C@H]2CCCC[C@@H]21,3
CS[C@@H]1CCC[C@@H]2CCCC[C@H]21,0